Electron affinities of radicals, computed (isolated molecules, 298.15 K, from a machine-learned potential, ±0.5 kcal/mol)

radical: anion | electron affinity (kcal/mol)
O=C([CH]CO)OCC(F)(F)F: O=C([CH-]CO)OCC(F)(F)F | 55.4
[O]CCC(=O)OCC(F)(F)F: O=C(CC[O-])OCC(F)(F)F | 59.6
[NH]C(CO)C(=O)OCC=O: [NH-]C(CO)C(=O)OCC=O | 41.0
N[C](CO)C(=O)OCC=O: N[C-](CO)C(=O)OCC=O | 39.0
NC(C[O])C(=O)OCC=O: NC(C[O-])C(=O)OCC=O | 61.2
NC(CO)C(=O)O[CH]C=O: NC(CO)C(=O)O[CH-]C=O | 57.5
[C]#CC(N)C(=O)OCC: [C-]#CC(N)C(=O)OCC | 76.3
C#C[C](N)C(=O)OCC: C#C[C-](N)C(=O)OCC | 31.9
C#CC([NH])C(=O)OCC: C#CC([NH-])C(=O)OCC | 35.6
O=C1OCC(c2ccc(Cl)cc2)[C]1C(F)F: O=C1OCC(c2ccc(Cl)cc2)[C-]1C(F)F | 66.9
[CH2]C(=O)c1nc(N(C)C)cs1: [CH2-]C(=O)c1nc(N(C)C)cs1 | 52.2